# Computed reaction enthalpies from bond strengths (isolated molecules, 298.15 K, bond dissociation enthalpies in kcal/mol, ±0.6 kcal/mol)

CC(=O)OC(CCl)c1ccc(C(F)(F)F)cc1 + bromine (BrBr) -> FC(F)(F)c1ccc(C(Br)CCl)cc1 + CC(=O)OBr
Broken: C-O in CC(=O)OC(CCl)c1ccc(C(F)(F)F)cc1 76.8, Br-Br in bromine (BrBr) 46.0
Formed: C-Br in FC(F)(F)c1ccc(C(Br)CCl)cc1 58.0, O-Br in CC(=O)OBr 42.5
ΔH = 122.8 - 100.5 = 22.3 kcal/mol

CC(=O)OC(CCl)c1ccco1 + hydrogen chloride (Cl) -> chloromethane (CCl) + O=COC(CCl)c1ccco1
Broken: C-C in CC(=O)OC(CCl)c1ccco1 94.8, Cl-H in hydrogen chloride (Cl) 103.0
Formed: C-Cl in chloromethane (CCl) 83.6, C-H in O=COC(CCl)c1ccco1 99.0
ΔH = 197.8 - 182.6 = 15.2 kcal/mol